# Electron affinities of radicals (computed, isolated molecules, 298.15 K, from a machine-learned potential, ±1.9 kJ/mol)

| radical | anion | electron affinity (kJ/mol) |
| --- | --- | --- |
| N#C[CH]C(=O)CC(=O)OO | N#C[CH-]C(=O)CC(=O)OO | 328.6 |
| N#CCC(=O)[CH]C(=O)OO | N#CCC(=O)[CH-]C(=O)OO | 370.6 |
| N#CCC(=O)CC(=O)O[O] | N#CCC(=O)CC(=O)O[O-] | 298.5 |
| N#C[CH]C(=O)CCO | N#C[CH-]C(=O)CCO | 312.6 |
| N#CCC(=O)[CH]CO | N#CCC(=O)[CH-]CO | 263.4 |
| N#CCC(=O)CC[O] | N#CCC(=O)CC[O-] | 283.2 |
| N#C[CH]C(=O)CF | N#C[CH-]C(=O)CF | 302.3 |
| N#CCC(=O)[CH]F | N#CCC(=O)[CH-]F | 227.6 |
| N#C[CH]C(=O)CS | N#C[CH-]C(=O)CS | 300.9 |
| N#CCC(=O)[CH]S | N#CCC(=O)[CH-]S | 219.8 |
| N#CCC(=O)C[S] | N#CCC(=O)C[S-] | 283.9 |